Electron affinities of radicals, computed (gas phase, 298.15 K, machine-learned potential, ±0.6 kcal/mol)

| radical | anion | electron affinity (kcal/mol) |
| --- | --- | --- |
| CC(C)(C)c1cccc2c1[N]C(F)=C2 | CC(C)(C)c1cccc2cc(F)[n-]c12 | 62.4 |